Calculated positions (Å), relaxed molecules. Atoms in the order of the SMILES, hydrogens last

# C=C[C@@H](CC(=O)O)O/C=C\P(C)C

Bonds of each atom but hydrogen, with their lengths:
C1: C2 1.330, H14 1.081, H15 1.080
C2: C1 1.330, C3 1.501, H16 1.085
C3: C2 1.501, C4 1.516, O8 1.421, H17 1.095
C4: C3 1.516, C5 1.505, H18 1.088, H19 1.093
C5: C4 1.505, O6 1.202, O7 1.346
O6: C5 1.202
O7: C5 1.346, H20 0.966
O8: C3 1.421, C9 1.362
C9: O8 1.362, C10 1.334, H21 1.084
C10: C9 1.334, P11 1.812, H22 1.083
P11: C10 1.812, C12 1.838, C13 1.838
C12: P11 1.838, H23 1.091, H24 1.088, H25 1.091
C13: P11 1.838, H26 1.089, H27 1.090, H28 1.089

C1: at (1.501, -2.233, 1.359)
C2: at (2.001, -1.066, 1.756)
C3: at (1.514, 0.269, 1.274)
C4: at (2.560, 0.977, 0.436)
C5: at (2.157, 2.400, 0.156)
O6: at (1.493, 3.089, 0.884)
O7: at (2.655, 2.842, -1.014)
O8: at (0.368, 0.147, 0.442)
C9: at (-0.818, 0.038, 1.103)
C10: at (-1.885, -0.497, 0.507)
P11: at (-1.817, -1.263, -1.134)
C12: at (-1.498, 0.205, -2.193)
C13: at (-3.623, -1.450, -1.419)
H14: at (0.688, -2.286, 0.648)
H15: at (1.901, -3.161, 1.741)
H16: at (2.816, -1.032, 2.471)
H17: at (1.264, 0.907, 2.128)
H18: at (2.718, 0.440, -0.497)
H19: at (3.514, 1.003, 0.968)
H20: at (2.373, 3.762, -1.098)
H21: at (-0.831, 0.449, 2.106)
H22: at (-2.811, -0.509, 1.068)
H23: at (-2.198, 1.015, -1.984)
H24: at (-0.483, 0.555, -2.018)
H25: at (-1.587, -0.089, -3.240)
H26: at (-4.022, -2.200, -0.738)
H27: at (-4.157, -0.511, -1.271)
H28: at (-3.791, -1.799, -2.437)

# CS(=O)(=O)/C=C/C=N/[N+](=O)[O-]

Bonds of each atom but hydrogen, with their lengths:
C1: S2 1.763, H12 1.087, H13 1.086, H14 1.089
S2: C1 1.763, O3 1.430, O4 1.431, C5 1.763
O3: S2 1.430
O4: S2 1.431
C5: S2 1.763, C6 1.335, H15 1.082
C6: C5 1.335, C7 1.453, H16 1.083
C7: C6 1.453, N8 1.280, H17 1.086
N8: C7 1.280, N9 1.454
N9: N8 1.454, O10 1.216, O11 1.205
O10: N9 1.216
O11: N9 1.205

C1: at (-0.989, 1.045, 2.810)
S2: at (-1.731, 0.171, 1.471)
O3: at (-1.719, -1.225, 1.782)
O4: at (-2.948, 0.838, 1.121)
C5: at (-0.603, 0.442, 0.143)
C6: at (0.045, -0.588, -0.405)
C7: at (0.922, -0.398, -1.548)
N8: at (1.517, -1.419, -2.039)
N9: at (2.340, -1.057, -3.182)
O10: at (2.976, -0.022, -3.131)
O11: at (2.328, -1.872, -4.070)
H12: at (-0.026, 0.597, 3.039)
H13: at (-0.894, 2.094, 2.545)
H14: at (-1.673, 0.930, 3.649)
H15: at (-0.536, 1.459, -0.220)
H16: at (-0.078, -1.590, -0.013)
H17: at (1.067, 0.598, -1.957)